Conformers (computed, isolated molecules, atoms numbered as in the SMILES, hydrogens last, ±0.004 eV):

CC(C)[C@@H]1C[C@H](S)N(C(=O)O)C[C@H]1S(N)(=O)=O

conformer,shape,relative energy (eV)
1,C1-C2-C4-C5 -50°; C5-C6-S7-H29 -44°; C6-N8-C9-O10 166°; N8-C9-O11-H30 179°; C12-C13-S14-N15 -50°; hydrogen bond N15-H···O10 2.06 Å,0.000
2,C1-C2-C4-C5 -49°; C5-C6-S7-H29 -73°; C6-N8-C9-O10 153°; N8-C9-O11-H30 -15°; C12-C13-S14-N15 -52°; hydrogen bond N15-H···O10 2.01 Å,0.107
3,C1-C2-C4-C5 70°; C5-C6-S7-H29 173°; C6-N8-C9-O10 -6°; N8-C9-O11-H30 -178°; C12-C13-S14-N15 -173°,0.162
4,C1-C2-C4-C5 51°; C5-C6-S7-H29 -44°; C6-N8-C9-O10 -1°; N8-C9-O11-H30 -177°; C12-C13-S14-N15 -177°,0.177

Br[C@@H]1CC[C@@H]2CCCC[C@@]23CNCC[C@@H]13

conformer,shape,relative energy (eV)
1,differs in other angles,0.000
2,differs in other angles,0.102
3,differs in other angles,0.157
4,differs in other angles,0.211

Br[C@@H]1CC[C@@H]2CCCC[C@]23CNCC[C@H]13

conformer,shape,relative energy (eV)
1,Br1 on C2 axial; C6 on C5 equatorial; C9 on C10 equatorial; C11 on C10 axial; C14 on C15 equatorial; C4 on C5 equatorial; C11 on C10 axial; C15 on C10 equatorial; C9 on C10 axial; C5 on C10 equatorial; C2 on C15 axial,0.000
2,differs in other angles,0.157
3,differs in other angles,0.250
4,differs in other angles,0.317

Br[C@@H]1CC[C@H]2CCCC[C@@]23CNCC[C@H]13

conformer,shape,relative energy (eV)
1,differs in other angles,0.000
2,differs in other angles,0.157